A distorted molecule, calculated positions (Å) and forces (kcal/mol/Å, ±0.2). Atoms in the order of the SMILES, hydrogens last

OCCc1ccc(C(F)F)s1

Energy above the relaxed shape: 177.3 kcal/mol

atom x y z Fx Fy Fz
O1 0.106 -2.515 -1.969 -86.9 76.2 -102.6
C2 0.551 -2.727 -0.823 114.4 -102.1 183.0
C3 -0.300 -2.016 0.636 233.0 -149.8 -31.8
C4 -0.184 -0.797 0.367 -71.1 395.1 -25.1
C5 -1.377 0.072 0.017 215.9 99.8 19.9
C6 -1.025 1.704 -0.169 79.1 -208.1 67.8
C7 0.264 1.826 0.412 -166.0 82.0 -78.7
C8 0.699 3.190 0.534 17.7 67.1 97.4
F9 1.884 3.285 -0.081 4.9 28.8 -33.7
F10 -0.309 4.186 0.240 45.6 -43.5 -19.8
S11 1.072 0.577 0.903 48.1 -145.0 21.6
H12 -0.063 -1.564 -1.745 -14.1 4.2 -53.2
H13 0.635 -3.835 -0.561 -9.2 26.6 -7.6
H14 1.619 -2.346 -0.749 -20.0 -0.4 16.9
H15 -1.110 -2.392 0.556 -240.0 -101.4 -18.1
H16 0.282 -2.537 1.294 34.8 -17.7 49.4
H17 -2.194 -0.348 -0.272 -120.0 -56.3 -39.7
H18 -1.772 2.347 -0.299 -54.3 64.5 -17.2
H19 0.948 3.535 1.602 -11.9 -19.9 -28.6